Isomers, computed (isolated molecules, 298.15 K):

**C14H18N2O2 (±0.3 kcal/mol)**

isomer	enthalpy above the lowest of these (kcal/mol)
C=C[C@H](N/C=C/c1ccc(OC)cc1)NC(C)=O	0.0
C=C[C@H](N/C=C\c1ccc(OC)cc1)NC(C)=O	0.0

**C12H15F2N3O2S (±0.3 kcal/mol)**

isomer	enthalpy above the lowest of these (kcal/mol)
O=C(N[C@H]1CO[C@H]2CCC[C@@H](C(F)F)[C@H]12)c1cnsn1	0.0
O=C(N[C@H]1CO[C@H]2CCC[C@@H](C(F)F)[C@@H]12)c1cnsn1	1.1
O=C(N[C@H]1CO[C@H]2CCC[C@H](C(F)F)[C@@H]12)c1cnsn1	1.2
O=C(N[C@H]1CO[C@H]2CCC[C@H](C(F)F)[C@H]12)c1cnsn1	3.8

**C16H21N4PS2 (±0.3 kcal/mol)**

isomer	enthalpy above the lowest of these (kcal/mol)
CP(C)CN(c1ccc(/N=N/c2ccccn2)s1)[C@H]1CCCS1	0.0
CP(C)CN(c1ccc(/N=N\c2ccccn2)s1)[C@H]1CCCS1	12.4

**C9H19NO (±0.2 kcal/mol)**

isomer	enthalpy above the lowest of these (kcal/mol)
CC[C@H]1CCCC[C@@H]1NCO	0.0
CC[C@H]1CCCC[C@H]1NCO	1.8

**C5H4FN (±0.17 kcal/mol)**

isomer	enthalpy above the lowest of these (kcal/mol)
N#C/C=C\C=C/F	0.0
N#C/C=C\C=C\F	0.6
N#C/C=C/C=C\F	0.7
N#C/C=C/C=C/F	0.9

**C17H28N2O (±0.3 kcal/mol)**

isomer	enthalpy above the lowest of these (kcal/mol)
C#CC(=C)N1CCC[C@H]2CCN(C(C)(C)CCO)[C@@H]2C1	0.0
C#CC(=C)N1CCC[C@H]2CCN(C(C)(C)CCO)[C@H]2C1	0.7

**C13H10N2O2 (±0.7 kcal/mol)**

isomer	enthalpy above the lowest of these (kcal/mol)
N#Cc1ccc(C/C(=N/O)c2ccco2)cc1	0.0
C#CN(C(=O)Nc1ccccc1)c1ccoc1	1.8
O=[N+]([O-])c1cccc(/C=C/c2ccncc2)c1	20.3
CC#C/C=N\OC(=O)Cc1ccc(C#N)cc1	23.0
N#C[C@@H]1C=C[C@H](c2ccc([N+](=O)[O-])cc2)C=C1	35.4

**C8H7BBrN3O2 (±0.2 kcal/mol)**

isomer	enthalpy above the lowest of these (kcal/mol)
CC#C/C(=C/c1nncc(Br)n1)B(O)O	0.0
CC#C/C(=C\c1nncc(Br)n1)B(O)O	0.1